Effects of one substituent, calculated (gas phase, 298.15 K, machine-learned potential, ±2 kJ/mol):

Bond dissociation enthalpy

substituent: molecule | product | bond dissociation enthalpy (kJ/mol)
vinyl: C=CCNC(=O)NCc1ccccc1 | [CH2]C=C + [NH]C(=O)NCc1ccccc1 | 318.1
ethynyl: C#CCNC(=O)NCc1ccccc1 | C#C[CH2] + [NH]C(=O)NCc1ccccc1 | 322.9
phenyl: O=C(NCc1ccccc1)NCc1ccccc1 | [NH]C(=O)NCc1ccccc1 + [CH2]c1ccccc1 | 331.5
cyano: N#CCNC(=O)NCc1ccccc1 | [CH2]C#N + [NH]C(=O)NCc1ccccc1 | 336.9
methylthio: CSCNC(=O)NCc1ccccc1 | [CH2]SC + [NH]C(=O)NCc1ccccc1 | 353.9
formyl: O=CCNC(=O)NCc1ccccc1 | [CH2]C=O + [NH]C(=O)NCc1ccccc1 | 354.0
mercapto: O=C(NCS)NCc1ccccc1 | [NH]C(=O)NCc1ccccc1 + [CH2]S | 357.4
dimethylamino: CN(C)CNC(=O)NCc1ccccc1 | [CH2]N(C)C + [NH]C(=O)NCc1ccccc1 | 360.5
acetyl: CC(=O)CNC(=O)NCc1ccccc1 | [CH2]C(C)=O + [NH]C(=O)NCc1ccccc1 | 362.3
carboxy: O=C(O)CNC(=O)NCc1ccccc1 | [CH2]C(=O)O + [NH]C(=O)NCc1ccccc1 | 364.0
methoxycarbonyl: COC(=O)CNC(=O)NCc1ccccc1 | [CH2]C(=O)OC + [NH]C(=O)NCc1ccccc1 | 365.0
amino: NCNC(=O)NCc1ccccc1 | [CH2]N + [NH]C(=O)NCc1ccccc1 | 366.5
cyclopropyl: O=C(NCc1ccccc1)NCC1CC1 | [NH]C(=O)NCc1ccccc1 + [CH2]C1CC1 | 369.8
H: CNC(=O)NCc1ccccc1 | [CH3] + [NH]C(=O)NCc1ccccc1 | 373.5
carbamoyl: NC(=O)CNC(=O)NCc1ccccc1 | [CH2]C(N)=O + [NH]C(=O)NCc1ccccc1 | 374.1
acetamido: CC(=O)NCNC(=O)NCc1ccccc1 | [CH2]NC(C)=O + [NH]C(=O)NCc1ccccc1 | 375.5
chloro: O=C(NCCl)NCc1ccccc1 | [NH]C(=O)NCc1ccccc1 + [CH2]Cl | 378.0
methyl: CCNC(=O)NCc1ccccc1 | [CH2]C + [NH]C(=O)NCc1ccccc1 | 378.3
ethyl: CCCNC(=O)NCc1ccccc1 | [CH2]CC + [NH]C(=O)NCc1ccccc1 | 380.2
methoxy: COCNC(=O)NCc1ccccc1 | [CH2]OC + [NH]C(=O)NCc1ccccc1 | 383.4
bromo: O=C(NCBr)NCc1ccccc1 | [NH]C(=O)NCc1ccccc1 + [CH2]Br | 383.7
isopropyl: CC(C)CNC(=O)NCc1ccccc1 | [CH2]C(C)C + [NH]C(=O)NCc1ccccc1 | 384.3
trifluoromethyl: O=C(NCc1ccccc1)NCC(F)(F)F | [NH]C(=O)NCc1ccccc1 + [CH2]C(F)(F)F | 385.1
tert-butyl: CC(C)(C)CNC(=O)NCc1ccccc1 | [CH2]C(C)(C)C + [NH]C(=O)NCc1ccccc1 | 388.6
aminomethyl: NCCNC(=O)NCc1ccccc1 | [CH2]CN + [NH]C(=O)NCc1ccccc1 | 388.9
hydroxymethyl: O=C(NCCO)NCc1ccccc1 | [NH]C(=O)NCc1ccccc1 + [CH2]CO | 389.5
nitro: O=C(NCc1ccccc1)NC[N+](=O)[O-] | [NH]C(=O)NCc1ccccc1 + [CH2][N+](=O)[O-] | 390.4
hydroxy: O=C(NCO)NCc1ccccc1 | [NH]C(=O)NCc1ccccc1 + [CH2]O | 393.8
methylsulfonyl: CS(=O)(=O)CNC(=O)NCc1ccccc1 | [CH2]S(C)(=O)=O + [NH]C(=O)NCc1ccccc1 | 399.1
acetoxy: CC(=O)OCNC(=O)NCc1ccccc1 | [CH2]OC(C)=O + [NH]C(=O)NCc1ccccc1 | 400.5
fluoro: O=C(NCF)NCc1ccccc1 | [NH]C(=O)NCc1ccccc1 + [CH2]F | 404.5

ethynyl: C#Cc1cccc(NC(=O)CCN)c1 | C#Cc1cccc(NC(=O)[CH]CN)c1 + [H] | 398.9
isopropyl: CC(C)c1cccc(NC(=O)CCN)c1 | CC(C)c1cccc(NC(=O)[CH]CN)c1 + [H] | 400.2
ethyl: CCc1cccc(NC(=O)CCN)c1 | CCc1cccc(NC(=O)[CH]CN)c1 + [H] | 400.2
methylthio: CSc1cccc(NC(=O)CCN)c1 | CSc1cccc(NC(=O)[CH]CN)c1 + [H] | 400.2
hydroxy: NCCC(=O)Nc1cccc(O)c1 | NC[CH]C(=O)Nc1cccc(O)c1 + [H] | 400.3
mercapto: NCCC(=O)Nc1cccc(S)c1 | NC[CH]C(=O)Nc1cccc(S)c1 + [H] | 400.3
aminomethyl: NCCC(=O)Nc1cccc(CN)c1 | NC[CH]C(=O)Nc1cccc(CN)c1 + [H] | 400.3
methylsulfonyl: CS(=O)(=O)c1cccc(NC(=O)CCN)c1 | CS(=O)(=O)c1cccc(NC(=O)[CH]CN)c1 + [H] | 400.3
cyclopropyl: NCCC(=O)Nc1cccc(C2CC2)c1 | NC[CH]C(=O)Nc1cccc(C2CC2)c1 + [H] | 400.4
amino: NCCC(=O)Nc1cccc(N)c1 | NC[CH]C(=O)Nc1cccc(N)c1 + [H] | 400.4
acetoxy: CC(=O)Oc1cccc(NC(=O)CCN)c1 | CC(=O)Oc1cccc(NC(=O)[CH]CN)c1 + [H] | 400.4
methoxycarbonyl: COC(=O)c1cccc(NC(=O)CCN)c1 | COC(=O)c1cccc(NC(=O)[CH]CN)c1 + [H] | 400.4
chloro: NCCC(=O)Nc1cccc(Cl)c1 | NC[CH]C(=O)Nc1cccc(Cl)c1 + [H] | 400.5
H: NCCC(=O)Nc1ccccc1 | NC[CH]C(=O)Nc1ccccc1 + [H] | 400.5
formyl: NCCC(=O)Nc1cccc(C=O)c1 | NC[CH]C(=O)Nc1cccc(C=O)c1 + [H] | 400.5
methoxy: COc1cccc(NC(=O)CCN)c1 | COc1cccc(NC(=O)[CH]CN)c1 + [H] | 400.5
bromo: NCCC(=O)Nc1cccc(Br)c1 | NC[CH]C(=O)Nc1cccc(Br)c1 + [H] | 400.5
phenyl: NCCC(=O)Nc1cccc(-c2ccccc2)c1 | NC[CH]C(=O)Nc1cccc(-c2ccccc2)c1 + [H] | 400.6
cyano: N#Cc1cccc(NC(=O)CCN)c1 | N#Cc1cccc(NC(=O)[CH]CN)c1 + [H] | 400.6
nitro: NCCC(=O)Nc1cccc([N+](=O)[O-])c1 | NC[CH]C(=O)Nc1cccc([N+](=O)[O-])c1 + [H] | 400.6
trifluoromethyl: NCCC(=O)Nc1cccc(C(F)(F)F)c1 | NC[CH]C(=O)Nc1cccc(C(F)(F)F)c1 + [H] | 400.6
fluoro: NCCC(=O)Nc1cccc(F)c1 | NC[CH]C(=O)Nc1cccc(F)c1 + [H] | 400.6
acetyl: CC(=O)c1cccc(NC(=O)CCN)c1 | CC(=O)c1cccc(NC(=O)[CH]CN)c1 + [H] | 400.7
methyl: Cc1cccc(NC(=O)CCN)c1 | Cc1cccc(NC(=O)[CH]CN)c1 + [H] | 401.0
tert-butyl: CC(C)(C)c1cccc(NC(=O)CCN)c1 | CC(C)(C)c1cccc(NC(=O)[CH]CN)c1 + [H] | 401.7
carboxy: NCCC(=O)Nc1cccc(C(=O)O)c1 | NC[CH]C(=O)Nc1cccc(C(=O)O)c1 + [H] | 401.9
dimethylamino: CN(C)c1cccc(NC(=O)CCN)c1 | CN(C)c1cccc(NC(=O)[CH]CN)c1 + [H] | 402.3
carbamoyl: NCCC(=O)Nc1cccc(C(N)=O)c1 | NC[CH]C(=O)Nc1cccc(C(N)=O)c1 + [H] | 404.7
vinyl: C=Cc1cccc(NC(=O)CCN)c1 | C=Cc1cccc(NC(=O)[CH]CN)c1 + [H] | 405.2
hydroxymethyl: NCCC(=O)Nc1cccc(CO)c1 | NC[CH]C(=O)Nc1cccc(CO)c1 + [H] | 414.4

Deprotonation enthalpy

substituent: molecule | product | deprotonation enthalpy (kJ/mol)
carboxy: CS(=O)(=O)CC(=O)OCC(=O)O | CS(=O)(=O)[CH-]C(=O)OCC(=O)O | 1366.7
nitro: CS(=O)(=O)CC(=O)OC[N+](=O)[O-] | CS(=O)(=O)[CH-]C(=O)OC[N+](=O)[O-] | 1376.8
methylsulfonyl: CS(=O)(=O)COC(=O)CS(C)(=O)=O | CS(=O)(=O)[CH-]C(=O)OCS(C)(=O)=O | 1379.7
carbamoyl: CS(=O)(=O)CC(=O)OCC(N)=O | CS(=O)(=O)[CH-]C(=O)OCC(N)=O | 1382.3
cyano: CS(=O)(=O)CC(=O)OCC#N | CS(=O)(=O)[CH-]C(=O)OCC#N | 1384.4
bromo: CS(=O)(=O)CC(=O)OCBr | CS(=O)(=O)[CH-]C(=O)OCBr | 1390.6
trifluoromethyl: CS(=O)(=O)CC(=O)OCC(F)(F)F | CS(=O)(=O)[CH-]C(=O)OCC(F)(F)F | 1392.4
cyanomethyl: CS(=O)(=O)CC(=O)OCCC#N | CS(=O)(=O)[CH-]C(=O)OCCC#N | 1393.1
chloro: CS(=O)(=O)CC(=O)OCCl | CS(=O)(=O)[CH-]C(=O)OCCl | 1393.7
formyl: CS(=O)(=O)CC(=O)OCC=O | CS(=O)(=O)[CH-]C(=O)OCC=O | 1396.1
fluoro: CS(=O)(=O)CC(=O)OCF | CS(=O)(=O)[CH-]C(=O)OCF | 1396.4
acetyl: CC(=O)COC(=O)CS(C)(=O)=O | CC(=O)COC(=O)[CH-]S(C)(=O)=O | 1397.0
hydroxy: CS(=O)(=O)CC(=O)OCO | CS(=O)(=O)[CH-]C(=O)OCO | 1401.2
mercapto: CS(=O)(=O)CC(=O)OCS | CS(=O)(=O)[CH-]C(=O)OCS | 1405.0
hydroxymethyl: CS(=O)(=O)CC(=O)OCCO | CS(=O)(=O)[CH-]C(=O)OCCO | 1408.0
acetamido: CC(=O)NCOC(=O)CS(C)(=O)=O | CC(=O)NCOC(=O)[CH-]S(C)(=O)=O | 1410.0
acetoxy: CC(=O)OCOC(=O)CS(C)(=O)=O | CC(=O)OCOC(=O)[CH-]S(C)(=O)=O | 1411.6
methoxycarbonyl: COC(=O)COC(=O)CS(C)(=O)=O | COC(=O)COC(=O)[CH-]S(C)(=O)=O | 1412.1
carboxymethyl: CS(=O)(=O)CC(=O)OCCC(=O)O | CS(=O)(=O)[CH-]C(=O)OCCC(=O)O | 1412.6
ethynyl: C#CCOC(=O)CS(C)(=O)=O | C#CCOC(=O)[CH-]S(C)(=O)=O | 1413.3
amino: CS(=O)(=O)CC(=O)OCN | CS(=O)(=O)[CH-]C(=O)OCN | 1414.3
methylthio: CSCOC(=O)CS(C)(=O)=O | CSCOC(=O)[CH-]S(C)(=O)=O | 1415.7
aminomethyl: CS(=O)(=O)CC(=O)OCCN | CS(=O)(=O)[CH-]C(=O)OCCN | 1417.0
methoxy: COCOC(=O)CS(C)(=O)=O | COCOC(=O)[CH-]S(C)(=O)=O | 1419.1
phenyl: CS(=O)(=O)CC(=O)OCc1ccccc1 | CS(=O)(=O)[CH-]C(=O)OCc1ccccc1 | 1420.3
tert-butyl: CC(C)(C)COC(=O)CS(C)(=O)=O | CC(C)(C)COC(=O)[CH-]S(C)(=O)=O | 1421.3
benzyl: CS(=O)(=O)CC(=O)OCCc1ccccc1 | CS(=O)(=O)[CH-]C(=O)OCCc1ccccc1 | 1422.7
vinyl: C=CCOC(=O)CS(C)(=O)=O | C=CCOC(=O)[CH-]S(C)(=O)=O | 1427.5
dimethylamino: CN(C)COC(=O)CS(C)(=O)=O | CN(C)COC(=O)[CH-]S(C)(=O)=O | 1427.5
H: COC(=O)CS(C)(=O)=O | COC(=O)[CH-]S(C)(=O)=O | 1429.8
isopropyl: CC(C)COC(=O)CS(C)(=O)=O | CC(C)COC(=O)[CH-]S(C)(=O)=O | 1429.8
methyl: CCOC(=O)CS(C)(=O)=O | CCOC(=O)[CH-]S(C)(=O)=O | 1430.7
ethyl: CCCOC(=O)CS(C)(=O)=O | CCCOC(=O)[CH-]S(C)(=O)=O | 1431.6
cyclopropyl: CS(=O)(=O)CC(=O)OCC1CC1 | CS(=O)(=O)[CH-]C(=O)OCC1CC1 | 1431.8